Acidities, computed (gas phase, 298.15 K, machine-learned potential, ±1.9 kJ/mol):

**c1nc2c([nH]1)SCSC2**

ion formed: atom; deprotonation enthalpy (kJ/mol)
- c1nc2c([n-]1)SCSC2: N; 1419

**NCC(CCF)Cc1ccccc1**

- [NH-]CC(CCF)Cc1ccccc1: N; 1611

**CCOC(=O)CS**

- CCOC(=O)C[S-]: S; 1450
- CCOC(=O)[CH-]S: C; 1504

**CN(C)CS(C)=O**

- CN(C)[CH-]S(C)=O: C; 1563
- [CH2-]S(=O)CN(C)C: C; 1567